Bonds broken and formed (calculated, gas phase, 298.15 K, bond dissociation enthalpies in kcal/mol, ±0.6 kcal/mol)

C=CCC(=O)OCS(C)(=O)=O + OO -> C=CCC(=O)OCO + CS(=O)(=O)O; broken C-S in C=CCC(=O)OCS(C)(=O)=O 67.4, O-O in OO 50.1; formed C-O in C=CCC(=O)OCO 100.7, S-O in CS(=O)(=O)O 90.4; ΔH 117.5 - 191.1 = -73.6 kcal/mol

C=CCCOC(=O)CC(C)=O + CCl -> C=CCCOC(C)=O + CC(=O)CCl; broken C-C in C=CCCOC(=O)CC(C)=O 86.2, C-Cl in CCl 83.6; formed C-C in C=CCCOC(C)=O 94.4, C-Cl in CC(=O)CCl 76.2; ΔH 169.8 - 170.6 = -0.8 kcal/mol

C=CCOC(=O)CC(C)(C)C + N -> C=CC(N)OC(=O)CC(C)(C)C + [H][H]; broken C-H in C=CCOC(=O)CC(C)(C)C 83.2, N-H in N 107.2; formed C-N in C=CC(N)OC(=O)CC(C)(C)C 77.0, H-H in [H][H] 104.1; ΔH 190.4 - 181.1 = 9.3 kcal/mol

C=CCOC(=O)COO + O -> C=CO + COC(=O)COO; broken C-C in C=CCOC(=O)COO 100.0, O-H in O 118.6; formed C-O in C=CO 109.7, C-H in COC(=O)COO 100.0; ΔH 218.6 - 209.7 = 8.9 kcal/mol

C=CCOC(=O)COS(C)(=O)=O + O -> C=CCOC(=O)O + COS(C)(=O)=O; broken C-C in C=CCOC(=O)COS(C)(=O)=O 92.3, O-H in O 118.6; formed C-O in C=CCOC(=O)O 111.7, C-H in COS(C)(=O)=O 100.1; ΔH 210.9 - 211.8 = -0.9 kcal/mol